# Calculated heats of reaction (isolated molecules, 298.15 K, ±4 kJ/mol)

reaction                                                                                        type                                heat of reaction (kJ/mol)  Gibbs energy of reaction (kJ/mol)  log10 K
COP(=O)(C=CCc1ccccc1)OC + chlorine (ClCl) ⇌ COP(=O)(C=CCc1ccccc1)OCCl + hydrogen chloride (Cl)  chlorination of a saturated carbon  -121.7                     -115.9                             20.3
COP(=O)(C=CCc1ccccc1)OC + methane (C) ⇌ C=CP(=O)(OC)OC + ethylbenzene (CCc1ccccc1)              exchange of groups with methane     28.2                       15.4                               -2.7